Bonds broken and formed (computed, gas phase, 298.15 K, bond dissociation enthalpies in kJ/mol, from a machine-learned potential, ±2 kJ/mol)

O=CC1C2C=CC=CC12 + hydrogen chloride, Cl → O=CC1C2C=CC=CC12Cl + hydrogen, [H][H]; broken C-H in O=CC1C2C=CC=CC12 439.9, Cl-H in hydrogen chloride, Cl 431.1; formed C-Cl in O=CC1C2C=CC=CC12Cl 360.2, H-H in hydrogen, [H][H] 435.4; ΔH 871.0 - 795.6 = 75.4 kJ/mol

C1=CC(Oc2ccccc2)C=C1 + hydrogen, [H][H] → benzene, c1ccccc1 + OC1C=CC=C1; broken C-O in C1=CC(Oc2ccccc2)C=C1 423.1, H-H in hydrogen, [H][H] 435.4; formed C-H in benzene, c1ccccc1 471.0, O-H in OC1C=CC=C1 444.3; ΔH 858.5 - 915.3 = -56.8 kJ/mol

C=CC1C=CC=C1 + chloromethane, CCl → propene, C=CC + ClC1C=CC=C1; broken C-C in C=CC1C=CC=C1 342.7, C-Cl in chloromethane, CCl 349.7; formed C-C in propene, C=CC 423.0, C-Cl in ClC1C=CC=C1 266.2; ΔH 692.4 - 689.2 = 3.2 kJ/mol

CC(=O)C1C=CC=C1 + hydrogen bromide, Br → BrC1C=CC=C1 + acetaldehyde, CC=O; broken C-C in CC(=O)C1C=CC=C1 270.9, Br-H in hydrogen bromide, Br 364.7; formed C-Br in BrC1C=CC=C1 213.2, C-H in acetaldehyde, CC=O 372.9; ΔH 635.6 - 586.1 = 49.5 kJ/mol